Bond lengths and angles, computed (gas phase, atoms numbered as in the SMILES, hydrogens last)

Cc1nn(CC#N)c2c(C)cc(N)nc12

bond	length (Å)
C1-C2	1.486
C2:N3	1.319
N3:N4	1.365
N4-C5	1.436
C5-C6	1.474
C6#N7	1.156
N4:C8	1.372
C8:C9	1.409
C9-C10	1.499
C9:C11	1.376
C11:C12	1.424
C12-N13	1.385
C12:N14	1.318
N14:C15	1.349
C15:C2	1.427
C15:C8	1.396

angle	value (degrees)
C1-C2-N3	122.1
C1-C2-C15	127.8
N3-C2-C15	110.1
C2-N3-N4	107.1
N3-N4-C5	117.0
N3-N4-C8	111.0
C5-N4-C8	128.8
N4-C5-C6	112.7
C5-C6-N7	177.8
N4-C8-C9	133.7
N4-C8-C15	106.1
C9-C8-C15	120.2
C8-C9-C10	123.9
C8-C9-C11	114.3

Cc1nn(COc2c(C(F)F)nnn2C(F)F)cc1OC(F)(F)F

bond	length (Å)
C1-C2	1.486
C2:N3	1.326
N3:N4	1.358
N4-C5	1.422
C5-O6	1.440
O6-C7	1.340
C7:C8	1.371
C8-C9	1.479
C9-F10	1.371
C9-F11	1.356
C8:N12	1.363
N12:N13	1.295
N13:N14	1.353
N14-C15	1.435
C15-F16	1.338
C15-F17	1.341
N4:C18	1.359
C18:C19	1.369
C19-O20	1.380
O20-C21	1.356
C21-F22	1.317
C21-F23	1.330
C21-F24	1.331
C19:C2	1.412
N14:C7	1.356

angle	value (degrees)
C1-C2-N3	122.2
C1-C2-C19	128.1
N3-C2-C19	109.7
C2-N3-N4	105.6
N3-N4-C5	118.7
N3-N4-C18	112.6
C5-N4-C18	126.9
N4-C5-O6	111.1
C5-O6-C7	113.9
O6-C7-C8	134.6
O6-C7-N14	121.2
C8-C7-N14	104.1
C7-C8-C9	130.4
C7-C8-N12	108.2

Cc1nnc(B(O)O)n1B(O)O

bond	length (Å)
C1-C2	1.485
C2:N3	1.309
N3:N4	1.372
N4:C5	1.313
C5-B6	1.560
B6-O7	1.368
B6-O8	1.348
C5:N9	1.385
N9-B10	1.475
B10-O11	1.344
B10-O12	1.359
N9:C2	1.382

angle	value (degrees)
C1-C2-N3	122.7
C1-C2-N9	126.3
N3-C2-N9	111.0
C2-N3-N4	107.2
N3-N4-C5	108.5
N4-C5-B6	115.8
N4-C5-N9	109.9
B6-C5-N9	134.3
C5-B6-O7	121.9
C5-B6-O8	118.2
O7-B6-O8	119.9
C5-N9-B10	129.0
C5-N9-C2	103.5
B10-N9-C2	127.5

Cc1nnc(B(OC/C=N/O)OC(=O)NCC(F)(F)F)o1

bond	length (Å)
C1-C2	1.478
C2:N3	1.292
N3:N4	1.395
N4:C5	1.294
C5-B6	1.559
B6-O7	1.342
O7-C8	1.431
C8-C9	1.490
C9=N10	1.273
N10-O11	1.395
B6-O12	1.376
O12-C13	1.371
C13=O14	1.201
C13-N15	1.352
N15-C16	1.434
C16-C17	1.513
C17-F18	1.342
C17-F19	1.325
C17-F20	1.337
C5:O21	1.363
O21:C2	1.353

angle	value (degrees)
C1-C2-N3	128.2
C1-C2-O21	118.9
N3-C2-O21	112.9
C2-N3-N4	105.8
N3-N4-C5	106.7
N4-C5-B6	125.6
N4-C5-O21	111.9
B6-C5-O21	122.4
C5-B6-O7	118.6
C5-B6-O12	120.1
O7-B6-O12	121.1
B6-O7-C8	121.5
O7-C8-C9	109.3
C8-C9-N10	118.1

Cc1nnc(B(OC/C=N\O)OC(=O)NCC(F)(F)F)o1

bond	length (Å)
C1-C2	1.478
C2:N3	1.293
N3:N4	1.394
N4:C5	1.296
C5-B6	1.558
B6-O7	1.336
O7-C8	1.425
C8-C9	1.495
C9=N10	1.273
N10-O11	1.407
B6-O12	1.390
O12-C13	1.351
C13=O14	1.207
C13-N15	1.353
N15-C16	1.433
C16-C17	1.513
C17-F18	1.332
C17-F19	1.334
C17-F20	1.341
C5:O21	1.366
O21:C2	1.350

angle	value (degrees)
C1-C2-N3	128.1
C1-C2-O21	119.0
N3-C2-O21	112.9
C2-N3-N4	105.9
N3-N4-C5	106.7
N4-C5-B6	127.4
N4-C5-O21	111.7
B6-C5-O21	120.9
C5-B6-O7	118.0
C5-B6-O12	116.2
O7-B6-O12	125.7
B6-O7-C8	124.5
O7-C8-C9	110.1
C8-C9-N10	124.0

Cc1nnc(C#C/C(CO)=N\c2nccs2)o1

bond	length (Å)
C1-C2	1.477
C2:N3	1.292
N3:N4	1.393
N4:C5	1.295
C5-C6	1.410
C6#C7	1.209
C7-C8	1.427
C8-C9	1.509
C9-O10	1.396
C8=N11	1.283
N11-C12	1.386
C12:N13	1.304
N13:C14	1.368
C14:C15	1.365
C15:S16	1.707
C5:O17	1.361
O17:C2	1.355
S16:C12	1.729

angle	value (degrees)
C1-C2-N3	128.4
C1-C2-O17	118.8
N3-C2-O17	112.8
C2-N3-N4	106.4
N3-N4-C5	105.8
N4-C5-C6	128.0
N4-C5-O17	112.9
C6-C5-O17	119.1
C5-C6-C7	176.2
C6-C7-C8	172.2
C7-C8-C9	115.5
C7-C8-N11	127.4
C9-C8-N11	117.1
C8-C9-O10	112.4